Bond dissociation enthalpies, computed (isolated molecules, 298.15 K, ±2 kJ/mol):

C=C(C)C=C=CCC#N

bond: radicals formed, bond dissociation enthalpy (kJ/mol)
- C-C: C=[C]C=C=CCC#N + methyl radical ([CH3]), 428.2
- C-C: C=[C]C + [CH]=C=CCC#N, 388.7
- C-C: [CH]=C=CC(=C)C + [CH2]C#N, 273.8
- C-C: [CH2]C=C=CC(=C)C + [C]#N, 446.7
- C-H: [CH]=C(C)C=C=CCC#N + hydrogen atom ([H]), 471.8
- C-H: [CH2]C(=C)C=C=CCC#N + hydrogen atom ([H]), 378.1
- C-H: C=C(C)[C]=C=CCC#N + hydrogen atom ([H]), 365.9
- C-H: C=C(C)C=C=[C]CC#N + hydrogen atom ([H]), 355.1
- C-H: C=C(C)C=C=C[CH]C#N + hydrogen atom ([H]), 344.0

ON1CCC(C2CC2)C1

- N-O: hydroxyl radical ([OH]) + C1CC(C2CC2)C[N]1, 248.5
- C-C: ON1C[CH]CC1 + [CH]1CC1, 402.8
- O-H: [O]N1CCC(C2CC2)C1 + hydrogen atom ([H]), 307.8
- C-H: ON1[CH]CC(C2CC2)C1 + hydrogen atom ([H]), 388.1
- C-H: ON1C[CH]C(C2CC2)C1 + hydrogen atom ([H]), 408.7
- C-H: ON1CC[C](C2CC2)C1 + hydrogen atom ([H]), 394.2
- C-H: ON1CCC([C]2CC2)C1 + hydrogen atom ([H]), 443.2
- C-H: ON1CCC(C2[CH]C2)C1 + hydrogen atom ([H]), 454.3
- C-H: ON1[CH]C(C2CC2)CC1 + hydrogen atom ([H]), 389.5